# Acidities, calculated (gas phase, 298.15 K, ±0.5 kcal/mol)

## C=CC1CC(O)OC1=O

ion formed,atom,deprotonation enthalpy (kcal/mol)
C=C[C-]1CC(O)OC1=O,C,346.9

## BCC(=O)OC

ion formed,atom,deprotonation enthalpy (kcal/mol)
B[CH-]C(=O)OC,C,339.6

## N#CC(O)C(O)C=O

ion formed,atom,deprotonation enthalpy (kcal/mol)
N#CC([O-])C(O)C=O,O,337.2
N#CC(O)C([O-])C=O,O,338.0
N#CC(O)[C-](O)C=O,C,341.1
N#C[C-](O)C(O)C=O,C,359.1